Enthalpies of isomers, calculated (isolated molecules, 298.15 K):

C7H15N2OPSi (±2 kJ/mol):

| isomer | ΔH relative to the lowest isomer listed (kJ/mol) |
| --- | --- |
| C[P@](C[Si](C)(C)C)c1conn1 | 0.0 |
| CP(C)C[Si](C)(C)c1cnon1 | 45.6 |

C10H22OSSi (±1 kJ/mol):

| isomer | ΔH relative to the lowest isomer listed (kJ/mol) |
| --- | --- |
| CO[C@H]1CCS[C@@H]([Si](C)(C)C)CC1 | 0.0 |
| CO[C@H]1CCS[C@H]([Si](C)(C)C)CC1 | 4.5 |

C5H8O2S (±0.8 kJ/mol):

| isomer | ΔH relative to the lowest isomer listed (kJ/mol) |
| --- | --- |
| COC(=O)C/C=C\S | 0.0 |
| COC(=O)C/C=C/S | 3.6 |

C9H16N2 (±0.9 kJ/mol):

| isomer | ΔH relative to the lowest isomer listed (kJ/mol) |
| --- | --- |
| CC(C)[C@H]1CCC[C@H](C#N)N1 | 0.0 |
| CC(C)[C@H]1CCC[C@@H](C#N)N1 | 5.2 |